Calculated electron affinities of radicals (isolated molecules, 298.15 K, machine-learned potential, ±0.02 eV)

radical: anion, electron affinity (eV)
- CCCC([NH])c1ccc(F)cc1: CCCC([NH-])c1ccc(F)cc1, 1.267
- [CH2]C(=O)NC(F)CC(F)(F)F: [CH2-]C(=O)NC(F)CC(F)(F)F, 2.048
- CC(=O)[N]C(F)CC(F)(F)F: CC(=O)[N-]C(F)CC(F)(F)F, 3.523